**Calculated conformers (gas phase, atoms numbered as in the SMILES, hydrogens last, ±0.4 kJ/mol)**

CN([C@H]1CN[C@H]2CCCC[C@@H]2C1)[C@H]1CCN[C@@H]2CCCC[C@@H]2N1:

| conformer | shape | relative energy (kJ/mol) |
| --- | --- | --- |
| 1 | C1-N2-C3-C4 -178°; C1-N2-C13-C14 -57°; N2 on C3 axial; C7 on C6 equatorial; C10 on C11 equatorial; N5 on C6 equatorial; C12 on C11 equatorial; N16 on C17 axial; N23 on C22 equatorial | 0.00 |
| 2 | C1-N2-C3-C4 75°; C1-N2-C13-C14 -43°; N2 on C3 axial; C7 on C6 equatorial; C10 on C11 equatorial; N5 on C6 equatorial; C12 on C11 equatorial; N16 on C17 axial; N23 on C22 equatorial | 5.31 |
| 3 | C1-N2-C3-C4 -175°; C1-N2-C13-C14 146°; N2 on C3 axial; C7 on C6 equatorial; C10 on C11 equatorial; N5 on C6 equatorial; C12 on C11 equatorial; N16 on C17 axial; N23 on C22 equatorial | 6.97 |
| 4 | C1-N2-C3-C4 -157°; C1-N2-C13-C14 52°; N2 on C3 axial; C7 on C6 equatorial; C10 on C11 equatorial; N5 on C6 equatorial; C12 on C11 equatorial; N16 on C17 axial; N23 on C22 equatorial | 11.56 |
| 5 | C1-N2-C3-C4 -176°; C1-N2-C13-C14 144°; N2 on C3 axial; C7 on C6 equatorial; C10 on C11 equatorial; N5 on C6 equatorial; C12 on C11 equatorial; N16 on C17 axial; N23 on C22 equatorial | 13.41 |

CN([C@H]1CN[C@H]2CCCC[C@@H]2C1)[C@@H]1CCN[C@@H]2CCCC[C@@H]2N1:

| conformer | shape | relative energy (kJ/mol) |
| --- | --- | --- |
| 1 | C1-N2-C3-C4 160°; C1-N2-C13-C14 62°; N2 on C3 axial; C7 on C6 equatorial; C10 on C11 equatorial; N5 on C6 equatorial; C12 on C11 equatorial; N16 on C17 axial; N23 on C22 equatorial | 0.00 |
| 2 | C1-N2-C3-C4 -178°; C1-N2-C13-C14 -79°; N2 on C3 axial; C7 on C6 equatorial; C10 on C11 equatorial; N5 on C6 equatorial; C12 on C11 equatorial; N16 on C17 axial; N23 on C22 equatorial | 0.16 |
| 3 | C1-N2-C3-C4 -164°; C1-N2-C13-C14 77° | 2.95 |
| 4 | C1-N2-C3-C4 157°; C1-N2-C13-C14 41°; N2 on C3 axial; C7 on C6 equatorial; C10 on C11 equatorial; N5 on C6 equatorial; C12 on C11 equatorial; N16 on C17 axial; N23 on C22 equatorial | 3.05 |
| 5 | C1-N2-C3-C4 -4°; C1-N2-C13-C14 -163°; N2 on C3 axial; C7 on C6 equatorial; C10 on C11 equatorial; N5 on C6 equatorial; C12 on C11 equatorial; N16 on C17 axial; N23 on C22 equatorial | 9.49 |

CN([C@H]1CCC[C@@H]2CCNC[C@H]2C1)[C@@H]1CNCSC1:

| conformer | shape | relative energy (kJ/mol) |
| --- | --- | --- |
| 1 | C1-N2-C3-C4 161°; C1-N2-C14-C15 38°; C6 on C7 equatorial; C13 on C12 equatorial; N2 on C14 equatorial | 0.00 |
| 2 | C1-N2-C3-C4 -87°; C1-N2-C14-C15 -80°; C6 on C7 equatorial; C13 on C12 equatorial; N2 on C14 equatorial | 4.26 |
| 3 | C1-N2-C3-C4 -42°; C1-N2-C14-C15 68°; C6 on C7 equatorial; C13 on C12 equatorial; N2 on C14 equatorial | 5.02 |
| 4 | C1-N2-C3-C4 149°; C1-N2-C14-C15 -54°; C6 on C7 equatorial; C13 on C12 equatorial; N2 on C14 equatorial | 10.41 |
| 5 | C1-N2-C3-C4 73°; C1-N2-C14-C15 87°; C6 on C7 equatorial; C13 on C12 equatorial; N2 on C14 equatorial | 14.09 |

CN([C@H]1CS[C@H]([Si](C)(C)C)[C@@H](S(C)(=O)=O)C1)[C@H]1CC[C@@H](N)S1:

| conformer | shape | relative energy (kJ/mol) |
| --- | --- | --- |
| 1 | C1-N2-C3-C4 151°; S5-C6-Si7-C8 -81°; C6-C11-S12-C13 167°; C1-N2-C17-C18 -65°; C19-C20-N21-H51 -176°; N2 on C3 equatorial; Si7 on C6 equatorial; S12 on C11 equatorial | 0.00 |
| 2 | C1-N2-C3-C4 -44°; S5-C6-Si7-C8 154°; C6-C11-S12-C13 171°; C1-N2-C17-C18 77°; C19-C20-N21-H51 -176°; N2 on C3 equatorial; Si7 on C6 equatorial; S12 on C11 equatorial | 6.16 |
| 3 | C1-N2-C3-C4 54°; S5-C6-Si7-C8 50°; C6-C11-S12-C13 -72°; C1-N2-C17-C18 -67°; C19-C20-N21-H51 -76° | 20.43 |
| 4 | C1-N2-C3-C4 87°; S5-C6-Si7-C8 155°; C6-C11-S12-C13 170°; C1-N2-C17-C18 58°; C19-C20-N21-H51 162°; N2 on C3 equatorial; Si7 on C6 equatorial; S12 on C11 equatorial | 24.35 |
| 5 | C1-N2-C3-C4 -47°; S5-C6-Si7-C8 -174°; C6-C11-S12-C13 78°; C1-N2-C17-C18 76°; C19-C20-N21-H51 -174° | 26.60 |

CN([C@H]1CS[C@H]([Si](C)(C)C)[C@@H](S(C)(=O)=O)C1)[C@@H]1CC[C@H](N)S1:

| conformer | shape | relative energy (kJ/mol) |
| --- | --- | --- |
| 1 | C1-N2-C3-C4 65°; S5-C6-Si7-C8 151°; C6-C11-S12-C13 54°; C1-N2-C17-C18 59°; C19-C20-N21-H51 -51°; N2 on C3 equatorial; Si7 on C6 equatorial; S12 on C11 equatorial | 0.00 |
| 2 | C1-N2-C3-C4 57°; S5-C6-Si7-C8 175°; C6-C11-S12-C13 66°; C1-N2-C17-C18 58°; C19-C20-N21-H51 175° | 3.84 |
| 3 | C1-N2-C3-C4 -160°; S5-C6-Si7-C8 38°; C6-C11-S12-C13 54°; C1-N2-C17-C18 56°; C19-C20-N21-H51 -52°; N2 on C3 equatorial; Si7 on C6 equatorial; S12 on C11 equatorial | 6.56 |
| 4 | C1-N2-C3-C4 -80°; S5-C6-Si7-C8 153°; C6-C11-S12-C13 172°; C1-N2-C17-C18 156°; C19-C20-N21-H51 -51°; N2 on C3 equatorial; Si7 on C6 equatorial; S12 on C11 equatorial | 10.79 |
| 5 | C1-N2-C3-C4 -40°; S5-C6-Si7-C8 116°; C6-C11-S12-C13 74°; C1-N2-C17-C18 -156°; C19-C20-N21-H51 -59° | 15.63 |

CN([C@H]1CS[C@H]2CNCCCO[C@@H]12)S(=O)(=O)[C@H]1CCCNC1:

| conformer | shape | relative energy (kJ/mol) |
| --- | --- | --- |
| 1 | C1-N2-C3-C4 -45°; C1-N2-S14-O15 -145°; N2-S14-C17-C18 177°; S14 on C17 equatorial | 0.00 |
| 2 | C1-N2-C3-C4 -65°; C1-N2-S14-O15 27°; N2-S14-C17-C18 63°; S14 on C17 equatorial | 2.02 |
| 3 | C1-N2-C3-C4 176°; C1-N2-S14-O15 -162°; N2-S14-C17-C18 82°; S14 on C17 equatorial | 8.86 |
| 4 | C1-N2-C3-C4 -73°; C1-N2-S14-O15 167°; N2-S14-C17-C18 150°; S14 on C17 axial; hydrogen bond N21-H···O15 2.24 Å | 9.76 |
| 5 | C1-N2-C3-C4 -16°; C1-N2-S14-O15 166°; N2-S14-C17-C18 179°; S14 on C17 axial | 14.88 |